A relaxed molecule: calculated positions (bohr); atoms in the order of the SMILES, hydrogens last

C1: at (2.911, -2.228, 6.016)
C2: at (3.640, -1.315, 3.787)
C3: at (2.040, -1.105, 1.441)
C4: at (-0.621, -2.170, 1.793)
C5: at (-2.242, -2.054, -0.577)
C6: at (-1.157, -3.587, -2.700)
C7: at (-0.584, -2.647, -4.964)
O8: at (-4.648, -2.995, 0.151)
C9: at (-6.540, -2.511, -1.666)
C10: at (1.984, 1.621, 0.557)
C11: at (0.936, 3.501, 2.082)
C12: at (0.832, 5.995, 1.280)
C13: at (1.804, 6.622, -1.077)
Cl14: at (1.683, 9.731, -2.095)
C15: at (2.877, 4.799, -2.624)
C16: at (2.956, 2.306, -1.790)
H17: at (1.025, -2.942, 6.340)
H18: at (4.212, -2.288, 7.590)
H19: at (5.556, -0.616, 3.581)
H20: at (2.982, -2.193, -0.046)
H21: at (-0.506, -4.139, 2.397)
H22: at (-1.612, -1.135, 3.276)
H23: at (-2.436, -0.086, -1.202)
H24: at (-0.865, -5.578, -2.298)
H25: at (-0.881, -0.665, -5.380)
H26: at (0.197, -3.816, -6.446)
H27: at (-6.143, -3.453, -3.459)
H28: at (-8.304, -3.226, -0.897)
H29: at (-6.725, -0.480, -2.013)
H30: at (0.203, 3.012, 3.929)
H31: at (0.016, 7.448, 2.459)
H32: at (3.634, 5.323, -4.446)
H33: at (3.769, 0.870, -2.998)

Bonds of each atom but hydrogen, with their lengths:
C1: C2 2.517, H17 2.042, H18 2.043
C2: C1 2.517, C3 2.847, H19 2.050
C3: C2 2.847, C4 2.888, C10 2.866, H20 2.069
C4: C3 2.888, C5 2.874, H21 2.063, H22 2.062
C5: C4 2.874, C6 2.835, O8 2.684, H23 2.074
C6: C5 2.835, C7 2.517, H24 2.052
C7: C6 2.517, H25 2.047, H26 2.043
O8: C5 2.684, C9 2.667
C9: O8 2.667, H27 2.064, H28 2.053, H29 2.069
C10: C3 2.866, C11 2.638, C16 2.631
C11: C10 2.638, C12 2.622, H30 2.046
C12: C11 2.622, C13 2.626, H31 2.041
C13: C12 2.626, Cl14 3.274, C15 2.621
Cl14: C13 3.274
C15: C13 2.621, C16 2.630, H32 2.041
C16: C10 2.631, C15 2.630, H33 2.045

Double bonds: C1=C2, C6=C7
Aromatic bonds: C10:C11, C10:C16, C11:C12, C12:C13, C13:C15, C15:C16

C3 [C@@H]: H20, C4, C10 clockwise seen from C2
C5 [C@@H]: H23, C6, O8 clockwise seen from C4

SMILES: C=C[C@@H](C[C@@H](C=C)OC)c1ccc(Cl)cc1